# Electron affinities of radicals, computed (isolated molecules, 298.15 K, machine-learned potential, ±0.4 kcal/mol)

radical	anion	electron affinity (kcal/mol)
CC(C)[CH]C#N	CC(C)[CH-]C#N	33.3
[CH2]C#N	[CH2-]C#N	35.4
[S]CC#CCCl	[S-]CC#CCCl	56.3